# Computed bonds broken and formed (isolated molecules, 298.15 K, bond dissociation enthalpies in kJ/mol, from a machine-learned potential, ±3 kJ/mol)

CSc1ccc2c(C=O)c[nH]c2c1 + OO (hydrogen peroxide) -> O (water) + CSc1ccc2c(C(=O)O)c[nH]c2c1
Broken: H-C in CSc1ccc2c(C=O)c[nH]c2c1 378.3, O-O in OO (hydrogen peroxide) 209.5
Formed: H-O in O (water) 496.4, C-O in CSc1ccc2c(C(=O)O)c[nH]c2c1 455.3
ΔH = 587.8 - 951.7 = -363.9 kJ/mol